**Computed reaction enthalpies from bond strengths (gas phase, 298.15 K, bond dissociation enthalpies in kJ/mol, machine-learned potential, ±2 kJ/mol)**

CSC1CCCC1C=O + chlorine (ClCl) -> hydrogen chloride (Cl) + CSC1C(Cl)CCC1C=O; broken H-C in CSC1CCCC1C=O 407, Cl-Cl in chlorine (ClCl) 242; formed H-Cl in hydrogen chloride (Cl) 431, C-Cl in CSC1C(Cl)CCC1C=O 347; ΔH 649 - 778 = -129 kJ/mol